Calculated conformers (gas phase, atoms numbered as in the SMILES, hydrogens last, ±0.1 kcal/mol):

**C[P@@](CF)[C@@H]1CCS[C@H](SCS(C)(=O)=O)C1**

conformer: shape | ΔE (kcal/mol)
1: C1-P2-C3-F4 53°; C1-P2-C5-C6 -177°; S8-C9-S10-C11 -67°; C9-S10-C11-S12 -104°; S10-C11-S12-C13 -58°; P2 on C5 equatorial; S10 on C9 equatorial | 0.00
2: C1-P2-C3-F4 -83°; C1-P2-C5-C6 -59°; S8-C9-S10-C11 71°; C9-S10-C11-S12 79°; S10-C11-S12-C13 60°; P2 on C5 equatorial; S10 on C9 equatorial | 1.43
3: C1-P2-C3-F4 46°; C1-P2-C5-C6 90°; S8-C9-S10-C11 122°; C9-S10-C11-S12 -65°; S10-C11-S12-C13 -46°; P2 on C5 equatorial; S10 on C9 equatorial | 1.53
4: C1-P2-C3-F4 -174°; C1-P2-C5-C6 -168°; S8-C9-S10-C11 67°; C9-S10-C11-S12 82°; S10-C11-S12-C13 -175°; P2 on C5 equatorial; S10 on C9 equatorial | 1.60
5: C1-P2-C3-F4 173°; C1-P2-C5-C6 -60°; S8-C9-S10-C11 121°; C9-S10-C11-S12 -64°; S10-C11-S12-C13 -47°; P2 on C5 equatorial; S10 on C9 equatorial | 3.20

**C[P@@](CF)[C@H]1CCS[C@@H](SCS(C)(=O)=O)C1**

1: C1-P2-C3-F4 56°; C1-P2-C5-C6 71°; S8-C9-S10-C11 -68°; C9-S10-C11-S12 -101°; S10-C11-S12-C13 59°; P2 on C5 equatorial; S10 on C9 equatorial | 0.00
2: C1-P2-C3-F4 -83°; C1-P2-C5-C6 -50°; S8-C9-S10-C11 -71°; C9-S10-C11-S12 -79°; S10-C11-S12-C13 -60°; P2 on C5 equatorial; S10 on C9 equatorial | 0.29
3: C1-P2-C3-F4 50°; C1-P2-C5-C6 60°; S8-C9-S10-C11 173°; C9-S10-C11-S12 67°; S10-C11-S12-C13 57° | 0.62
4: C1-P2-C3-F4 45°; C1-P2-C5-C6 178°; S8-C9-S10-C11 -60°; C9-S10-C11-S12 -78°; S10-C11-S12-C13 -61° | 0.83
5: C1-P2-C3-F4 43°; C1-P2-C5-C6 179°; S8-C9-S10-C11 -68°; C9-S10-C11-S12 -102°; S10-C11-S12-C13 59°; P2 on C5 equatorial; S10 on C9 equatorial | 1.52

**C[P@@](CF)[N@]1[C@@H](CCB(O)O)[C@]1(N)Cl**

1: C1-P2-C3-F4 41°; C1-P2-N5-C6 153°; N5-C6-C7-C8 158°; C6-C7-C8-B9 -68°; C7-C8-B9-O10 82° | 0.00
2: C1-P2-C3-F4 179°; C1-P2-N5-C6 157°; N5-C6-C7-C8 153°; C6-C7-C8-B9 64°; C7-C8-B9-O10 16° | 2.30
3: C1-P2-C3-F4 -177°; C1-P2-N5-C6 154°; N5-C6-C7-C8 -78°; C6-C7-C8-B9 180°; C7-C8-B9-O10 7° | 2.37
4: C1-P2-C3-F4 -78°; C1-P2-N5-C6 153°; N5-C6-C7-C8 158°; C6-C7-C8-B9 65°; C7-C8-B9-O10 15° | 2.46
5: C1-P2-C3-F4 -79°; C1-P2-N5-C6 152°; N5-C6-C7-C8 156°; C6-C7-C8-B9 174°; C7-C8-B9-O10 162° | 2.80

**C[P@@](CF)NC(=O)c1ccccc1F**

1: C1-P2-C3-F4 54°; C1-P2-N5-C6 87°; P2-N5-C6-O7 -1°; N5-C6-C8-C9 -177° | 0.00
2: C1-P2-C3-F4 -177°; C1-P2-N5-C6 -50°; P2-N5-C6-O7 3°; N5-C6-C8-C9 179° | 0.05
3: C1-P2-C3-F4 -89°; C1-P2-N5-C6 -54°; P2-N5-C6-O7 -4°; N5-C6-C8-C9 177° | 0.38
4: C1-P2-C3-F4 173°; C1-P2-N5-C6 78°; P2-N5-C6-O7 -11°; N5-C6-C8-C9 177° | 2.06
5: C1-P2-C3-F4 50°; C1-P2-N5-C6 127°; P2-N5-C6-O7 -167°; N5-C6-C8-C9 -131° | 2.12

**C[P@@](CF)O[C@@]1(C)COCC[C@@]1(Cl)C(F)(F)F**

1: C1-P2-C3-F4 46°; C1-P2-O5-C6 147°; P2-O5-C6-C7 -67°; C11-C12-C14-F15 -61°; O5 on C6 axial; C7 on C6 equatorial; Cl13 on C12 axial; C14 on C12 equatorial | 0.00
2: C1-P2-C3-F4 -70°; C1-P2-O5-C6 143°; P2-O5-C6-C7 -64°; C11-C12-C14-F15 -60°; O5 on C6 axial; C7 on C6 equatorial; Cl13 on C12 axial; C14 on C12 equatorial | 1.26
3: C1-P2-C3-F4 177°; C1-P2-O5-C6 163°; P2-O5-C6-C7 -5°; C11-C12-C14-F15 -58°; O5 on C6 axial; C7 on C6 equatorial; Cl13 on C12 axial; C14 on C12 equatorial | 2.06
4: C1-P2-C3-F4 -180°; C1-P2-O5-C6 143°; P2-O5-C6-C7 -55°; C11-C12-C14-F15 72°; O5 on C6 equatorial; C7 on C6 axial; Cl13 on C12 equatorial; C14 on C12 axial | 3.96